## Effects of one substituent (computed, isolated molecules, 298.15 K, machine-learned potential, ±0.5 kcal/mol)

### Bond dissociation enthalpy

substituent: molecule | product | bond dissociation enthalpy (kcal/mol)
- acetamido: CC(=O)NCCC(C)C(F)(F)F | CC(=O)NCC[CH]C(F)(F)F + [CH3] | 90.6
- methyl: CCCC(C)C(F)(F)F | CCC[CH]C(F)(F)F + [CH3] | 90.7
- ethyl: CCCCC(C)C(F)(F)F | CCCC[CH]C(F)(F)F + [CH3] | 90.8
- carboxy: CC(CCC(=O)O)C(F)(F)F | [CH3] + O=C(O)CC[CH]C(F)(F)F | 90.8
- benzyl: CC(CCCc1ccccc1)C(F)(F)F | [CH3] + FC(F)(F)[CH]CCCc1ccccc1 | 90.8
- acetyl: CC(=O)CCC(C)C(F)(F)F | CC(=O)CC[CH]C(F)(F)F + [CH3] | 90.8
- H: CCC(C)C(F)(F)F | CC[CH]C(F)(F)F + [CH3] | 90.8
- tert-butyl: CC(CCC(C)(C)C)C(F)(F)F | [CH3] + CC(C)(C)CC[CH]C(F)(F)F | 91.0
- carbamoyl: CC(CCC(N)=O)C(F)(F)F | [CH3] + NC(=O)CC[CH]C(F)(F)F | 91.0
- vinyl: C=CCCC(C)C(F)(F)F | C=CCC[CH]C(F)(F)F + [CH3] | 91.1
- hydroxy: CC(CCO)C(F)(F)F | [CH3] + OCC[CH]C(F)(F)F | 91.1
- phenyl: CC(CCc1ccccc1)C(F)(F)F | [CH3] + FC(F)(F)[CH]CCc1ccccc1 | 91.2
- dimethylamino: CC(CCN(C)C)C(F)(F)F | [CH3] + CN(C)CC[CH]C(F)(F)F | 91.2
- methoxy: COCCC(C)C(F)(F)F | COCC[CH]C(F)(F)F + [CH3] | 91.3
- fluoro: CC(CCF)C(F)(F)F | [CH3] + FCC[CH]C(F)(F)F | 91.3
- methylthio: CSCCC(C)C(F)(F)F | CSCC[CH]C(F)(F)F + [CH3] | 91.4
- ethynyl: C#CCCC(C)C(F)(F)F | C#CCC[CH]C(F)(F)F + [CH3] | 91.4
- nitro: CC(CC[N+](=O)[O-])C(F)(F)F | [CH3] + O=[N+]([O-])CC[CH]C(F)(F)F | 91.6
- chloro: CC(CCCl)C(F)(F)F | [CH3] + FC(F)(F)[CH]CCCl | 91.7
- cyano: CC(CCC#N)C(F)(F)F | [CH3] + N#CCC[CH]C(F)(F)F | 91.8

### Deprotonation enthalpy

substituent: molecule | product | deprotonation enthalpy (kcal/mol)
- nitro: COP(=O)(OC)OC[N+](=O)[O-] | COP(=O)(OC)O[CH-][N+](=O)[O-] | 348.4
- acetyl: COP(=O)(OC)OCC(C)=O | COP(=O)(OC)O[CH-]C(C)=O | 353.0
- carboxy: COP(=O)(OC)OCC(=O)O | COP(=O)(OC)O[CH-]C(=O)O | 357.6
- cyano: COP(=O)(OC)OCC#N | COP(=O)(OC)O[CH-]C#N | 361.0
- methylsulfonyl: COP(=O)(OC)OCS(C)(=O)=O | COP(=O)(OC)O[CH-]S(C)(=O)=O | 361.0
- methoxycarbonyl: COC(=O)COP(=O)(OC)OC | COC(=O)[CH-]OP(=O)(OC)OC | 362.0
- methylsulfinyl: COP(=O)(OC)OCS(C)=O | COP(=O)(OC)O[CH-]S(C)=O | 364.0
- carbamoyl: COP(=O)(OC)OCC(N)=O | COP(=O)(OC)O[CH-]C(N)=O | 366.6

### Proton affinity

substituent: molecule | product | proton affinity (kcal/mol)
- cyano: CCC1CCN(C#N)CC1 | CCC1CC[NH+](C#N)CC1 | 196.8
- trifluoromethyl: CCC1CCN(C(F)(F)F)CC1 | CCC1CC[NH+](C(F)(F)F)CC1 | 209.0
- fluoro: CCC1CCN(F)CC1 | CCC1CC[NH+](F)CC1 | 212.5
- chloro: CCC1CCN(Cl)CC1 | CCC1CC[NH+](Cl)CC1 | 215.5
- bromo: CCC1CCN(Br)CC1 | CCC1CC[NH+](Br)CC1 | 218.3
- mercapto: CCC1CCN(S)CC1 | CCC1CC[NH+](S)CC1 | 218.7
- methylthio: CCC1CCN(SC)CC1 | CCC1CC[NH+](SC)CC1 | 224.0
- methoxy: CCC1CCN(OC)CC1 | CCC1CC[NH+](OC)CC1 | 224.1
- acetamido: CCC1CCN(NC(C)=O)CC1 | CCC1CC[NH+](NC(C)=O)CC1 | 227.6
- acetoxy: CCC1CCN(OC(C)=O)CC1 | CCC1CC[NH+](OC(C)=O)CC1 | 227.6
- amino: CCC1CCN(N)CC1 | CCC1CC[NH+](N)CC1 | 227.8
- H: CCC1CCNCC1 | CCC1CC[NH2+]CC1 | 229.0
- hydroxymethyl: CCC1CCN(CO)CC1 | CCC1CC[NH+](CO)CC1 | 229.5
- dimethylamino: CCC1CCN(N(C)C)CC1 | CCC1CC[NH+](N(C)C)CC1 | 231.9
- methyl: CCC1CCN(C)CC1 | CCC1CC[NH+](C)CC1 | 232.8
- ethyl: CCC1CCN(CC)CC1 | CCC1CC[NH+](CC)CC1 | 235.1
- benzyl: CCC1CCN(Cc2ccccc2)CC1 | CCC1CC[NH+](Cc2ccccc2)CC1 | 236.3
- phenyl: CCC1CCN(c2ccccc2)CC1 | CCC1CC[NH+](c2ccccc2)CC1 | 236.5
- cyclopropyl: CCC1CCN(C2CC2)CC1 | CCC1CC[NH+](C2CC2)CC1 | 237.5
- tert-butyl: CCC1CCN(C(C)(C)C)CC1 | CCC1CC[NH+](C(C)(C)C)CC1 | 239.0